# Geometry (computed, isolated molecules, Å, at the energy minimum)

## COc1ccc(C(=O)/C=C/[C@@H](O)SC)cc1, C12H14O3S

Rotational constants (GHz): 1.424, 0.159, 0.151

30
COc1ccc(C(=O)/C=C/[C@@H](O)SC)cc1
C 0.2871 -3.6807 4.4374
O -0.6150 -3.3353 3.4016
C -0.1678 -2.4808 2.4512
C 1.1127 -1.9261 2.4316
C 1.4633 -1.0606 1.4044
C 0.5580 -0.7225 0.4009
C 1.0088 0.2002 -0.6745
O 2.1906 0.4769 -0.8028
C -0.0155 0.7868 -1.5794
C 0.3610 1.4065 -2.7001
C -0.5779 2.0700 -3.6441
O -1.9050 1.8140 -3.2520
S -0.2139 3.8505 -3.7656
C -0.3437 4.3129 -2.0278
C -0.7225 -1.2873 0.4360
C -1.0815 -2.1621 1.4446
H 1.1708 -4.1803 4.0387
H -0.2526 -4.3612 5.0866
H 0.5906 -2.7994 5.0040
H 1.8333 -2.1600 3.1994
H 2.4541 -0.6305 1.3669
H -1.0629 0.7177 -1.3287
H 1.4140 1.4699 -2.9458
H -0.3873 1.7123 -4.6611
H -2.4723 2.3696 -3.7926
H -0.3421 5.3994 -1.9986
H 0.4988 3.9312 -1.4579
H -1.2769 3.9433 -1.6109
H -1.4428 -1.0631 -0.3372
H -2.0633 -2.6114 1.4757

## COc1ccc(C(=O)/C=C\[C@@H](O)SC)cc1, C12H14O3S

Rotational constants (GHz): 1.613, 0.171, 0.166

30
COc1ccc(C(=O)/C=C\[C@@H](O)SC)cc1
C -4.3878 -3.2706 0.9954
O -3.3036 -2.8654 1.8141
C -2.3527 -2.0917 1.2455
C -2.3905 -1.6393 -0.0742
C -1.3524 -0.8531 -0.5532
C -0.2773 -0.4948 0.2595
C 0.8057 0.3248 -0.3383
O 0.8362 0.4821 -1.5574
C 1.7836 0.9538 0.5715
C 2.9608 1.5328 0.2666
C 3.6774 1.7339 -1.0321
O 3.4052 0.8530 -2.0605
S 3.4814 3.5151 -1.4527
C 1.6995 3.6106 -1.6926
C -0.2560 -0.9577 1.5816
C -1.2777 -1.7493 2.0695
H -4.9611 -2.4104 0.6478
H -4.0366 -3.8472 0.1391
H -5.0144 -3.8953 1.6221
H -3.2101 -1.8930 -0.7278
H -1.3629 -0.5039 -1.5755
H 1.5054 0.9704 1.6153
H 3.4983 1.9752 1.0977
H 4.7481 1.6747 -0.8319
H 2.4396 0.7338 -2.1002
H 1.1625 3.4110 -0.7674
H 1.4941 4.6292 -2.0131
H 1.3770 2.9187 -2.4657
H 0.5728 -0.7255 2.2337
H -1.2645 -2.1216 3.0832

## COc1ccc([C@@H](O)/C=C/C(=O)C(C)=O)cc1, C13H14O4

Rotational constants (GHz): 1.076, 0.169, 0.162

31
COc1ccc([C@@H](O)/C=C/C(=O)C(C)=O)cc1
C -4.1190 3.5787 -1.5725
O -2.8509 3.1081 -1.9866
C -2.3953 1.9724 -1.3995
C -3.0978 1.2415 -0.4484
C -2.5275 0.0807 0.0787
C -1.2735 -0.3517 -0.3217
C -0.6602 -1.6128 0.2444
O -0.3136 -2.5372 -0.7736
C 0.5683 -1.2889 1.0304
C 1.8025 -1.6962 0.7202
C 2.9378 -1.2867 1.5657
O 2.8430 -0.6108 2.5724
C 4.3335 -1.7526 1.1192
C 5.4735 -1.3742 2.0149
O 4.4588 -2.3773 0.0903
C -0.5757 0.3992 -1.2754
C -1.1289 1.5437 -1.8135
H -4.9012 2.8506 -1.7932
H -4.3000 4.4867 -2.1373
H -4.1247 3.8059 -0.5053
H -4.0769 1.5492 -0.1164
H -3.0812 -0.4899 0.8136
H -1.3876 -2.0621 0.9322
H -1.0518 -2.5846 -1.3845
H 0.4242 -0.6576 1.9005
H 2.0001 -2.3211 -0.1365
H 6.3962 -1.7816 1.6159
H 5.5341 -0.2893 2.0895
H 5.2910 -1.7430 3.0230
H 0.4055 0.0718 -1.5932
H -0.6027 2.1291 -2.5536

## COc1ccc([C@@H](O)/C=C\C(=O)C(C)=O)cc1, C13H14O4

Rotational constants (GHz): 1.744, 0.157, 0.151

31
COc1ccc([C@@H](O)/C=C\C(=O)C(C)=O)cc1
C 3.1942 -4.7735 -1.5387
O 2.2734 -4.4789 -0.5075
C 1.7982 -3.2056 -0.4535
C 2.1504 -2.1936 -1.3393
C 1.6015 -0.9187 -1.1869
C 0.7084 -0.6445 -0.1640
C 0.0799 0.7144 -0.0008
O 0.7441 1.6417 -0.8380
C -1.4016 0.6671 -0.3237
C -2.2999 1.6249 -0.0379
C -1.9624 2.8792 0.6402
O -0.8321 3.3236 0.7735
C -3.1382 3.6988 1.1998
C -2.7777 4.8931 2.0278
O -4.2724 3.3655 0.9436
C 0.3653 -1.6710 0.7204
C 0.8998 -2.9385 0.5824
H 3.4591 -5.8179 -1.4136
H 2.7459 -4.6269 -2.5229
H 4.0913 -4.1577 -1.4550
H 2.8453 -2.3747 -2.1444
H 1.8801 -0.1294 -1.8688
H 0.1863 1.0240 1.0452
H 0.4642 2.5084 -0.5211
H -1.7564 -0.2261 -0.8249
H -3.3427 1.4861 -0.2818
H -2.2121 4.5754 2.9033
H -2.1251 5.5549 1.4613
H -3.6833 5.4087 2.3286
H -0.3266 -1.4739 1.5305
H 0.6435 -3.7350 1.2659

## COc1ccc([C@@H](O)/C=C/C(=O)C=O)cc1, C12H12O4

Rotational constants (GHz): 1.287, 0.195, 0.188

28
COc1ccc([C@@H](O)/C=C/C(=O)C=O)cc1
C -0.8620 -1.1333 -4.9276
O -0.7490 -0.0108 -4.0736
C -0.3188 -0.2431 -2.8078
C 0.0112 -1.4972 -2.3069
C 0.4439 -1.6110 -0.9842
C 0.5477 -0.5009 -0.1610
C 1.0378 -0.6320 1.2624
O 2.2395 0.0902 1.4807
C 0.0111 -0.1424 2.2304
C 0.1997 0.8533 3.1015
C -0.8922 1.2541 4.0020
O -2.0042 0.7616 4.0258
C -0.6106 2.3803 4.9898
O 0.4477 2.9517 5.0616
C 0.2097 0.7549 -0.6799
C -0.2158 0.8857 -1.9867
H -1.2189 -0.7515 -5.8777
H 0.1053 -1.6181 -5.0695
H -1.5772 -1.8571 -4.5338
H -0.0584 -2.3818 -2.9201
H 0.7030 -2.5889 -0.5982
H 1.1975 -1.6992 1.4639
H 2.8290 -0.1013 0.7485
H -0.9511 -0.6417 2.1996
H 1.1406 1.3775 3.1739
H -1.4720 2.6229 5.6332
H 0.2864 1.6295 -0.0475
H -0.4798 1.8489 -2.3989

## COc1ccc([C@@H](O)/C=C/C(=O)CC(=O)O)cc1, C13H14O5

Rotational constants (GHz): 0.828, 0.142, 0.131

32
COc1ccc([C@@H](O)/C=C/C(=O)CC(=O)O)cc1
C 3.2194 4.2758 -0.9415
O 2.6058 4.1659 0.3296
C 1.6410 3.2243 0.4718
C 1.0680 3.1296 1.7403
C 0.0765 2.1936 1.9822
C -0.3607 1.3360 0.9728
C -1.4530 0.3240 1.2340
O -2.6036 0.5567 0.4361
C -0.9655 -1.0614 0.9645
C -1.4891 -1.8836 0.0510
C -0.9249 -3.2300 -0.1578
O 0.0375 -3.6392 0.4773
C -1.6306 -4.0841 -1.1852
C -0.9514 -5.3532 -1.6859
O -1.3540 -5.9106 -2.6695
O 0.0709 -5.8175 -0.9713
C 0.2180 1.4389 -0.2878
C 1.2115 2.3768 -0.5493
H 2.4915 4.5443 -1.7085
H 3.7165 3.3456 -1.2205
H 3.9559 5.0660 -0.8483
H 1.4140 3.7968 2.5164
H -0.3632 2.1276 2.9694
H -1.7156 0.3807 2.2978
H -2.7819 1.4992 0.4540
H -0.1173 -1.3951 1.5509
H -2.3377 -1.5789 -0.5449
H -2.5850 -4.3871 -0.7436
H -1.8923 -3.4819 -2.0540
H 0.2683 -5.1693 -0.2630
H -0.1109 0.7789 -1.0798
H 1.6420 2.4311 -1.5370